## Geometry and vibrations (calculated, isolated molecules, Å, at the energy minimum)

### CC(=O)N[C@H]1C[C@H](N)NCC[C@@H]2CC[C@]21C(=O)C1CCCC1, C17H29N3O2

51
C17H29N3O2
C 2.541 -0.653 -1.257
C 0.183 0.818 0.496
H -1.653 -4.087 1.350
C 0.347 0.739 -1.050
C -1.532 2.013 -2.026
H -0.925 2.723 0.416
H 2.961 -1.843 0.321
O -2.345 1.151 -1.731
H 2.094 0.141 2.690
H 0.034 1.535 3.077
H 0.406 2.636 -2.012
H 3.868 0.760 0.291
H -1.808 1.516 1.367
H -1.036 -2.594 -1.185
C -2.595 -1.507 1.433
H -0.211 -0.118 -1.428
H -3.928 -3.247 1.539
H 2.365 1.483 -1.136
N 1.928 -1.745 -1.984
H -0.015 -2.854 0.234
H 1.783 0.756 -2.625
H 4.132 -0.449 1.526
H -3.274 -0.661 1.538
H 1.071 -2.031 -1.526
H 3.090 1.576 2.454
C 2.470 0.832 1.941
C -0.818 1.875 1.088
C 3.351 0.064 0.963
C -2.052 -3.606 0.456
H -2.293 -4.388 -0.262
H 1.672 2.355 0.654
H 2.539 -2.551 -1.992
H -1.095 3.847 -3.121
N -0.215 1.898 -1.731
C -1.939 3.288 -2.723
C -3.255 -2.749 0.843
N 2.590 -0.915 0.176
O 0.110 -0.881 2.197
H 0.329 3.197 2.512
H -3.827 -2.479 -0.047
H -2.625 3.038 -3.528
H -2.172 -1.740 2.411
C -0.300 -0.484 1.126
H -1.850 -0.598 -0.364
H -2.474 3.914 -2.010
C 0.205 2.160 2.203
C -1.454 -1.206 0.448
C 1.796 0.644 -1.541
C -1.023 -2.600 -0.094
C 1.298 1.553 1.302
H 3.549 -0.528 -1.679

Harmonic vibrations (cm^-1): 24, 43, 47, 60, 64, 73, 85, 110, 119, 150, 173, 181, 195, 209, 218, 226, 248, 260, 278, 320, 324, 341, 362, 368, 401, 418, 425, 463, 477, 495, 512, 547, 596, 612, 618, 628, 660, 685, 736, 754, 762, 787, 810, 840, 854, 870, 884, 891, 908, 911, 925, 936, 945, 954, 972, 978, 995, 1001, 1014, 1031, 1037, 1046, 1054, 1059, 1073, 1087, 1092, 1118, 1119, 1134, 1160, 1164, 1182, 1190, 1198, 1206, 1222, 1242, 1250, 1255, 1263, 1271, 1275, 1282, 1292, 1306, 1309, 1316, 1326, 1335, 1340, 1354, 1361, 1364, 1370, 1388, 1398, 1408, 1411, 1416, 1418, 1427, 1477, 1479, 1481, 1484, 1492, 1495, 1497, 1498, 1502, 1504, 1511, 1521, 1549, 1668, 1737, 1747, 2945, 2992, 2998, 3022, 3036, 3039, 3047, 3049, 3050, 3055, 3062, 3068, 3073, 3081, 3085, 3095, 3097, 3102, 3107, 3116, 3123, 3130, 3133, 3138, 3155, 3505, 3547, 3590, 3641
Zero-point energy: 1196.4 kJ/mol
Entropy at 298.15 K (vibrations below 60 cm^-1 counted as 60): 642.4 J/(mol K)
Rotational constants (GHz): 0.304, 0.280, 0.222

### CC(=O)N[C@H]1C[C@@H](/N=N/c2ccccc2)c2[nH]cnc21, C14H15N5O

35
C14H15N5O
C -1.056 0.664 -1.997
O 0.644 3.204 -2.822
C 2.054 -4.619 1.317
H -1.918 -1.318 -1.496
H 0.306 -4.631 0.046
N -0.296 -0.911 -0.229
N -0.225 2.719 -0.803
C 1.017 -4.034 0.599
H 2.161 -5.694 1.330
N -0.225 -2.153 -0.176
H 1.902 5.000 -1.267
H -1.817 2.707 -2.119
C -1.465 -0.457 -1.000
N -3.095 2.312 0.650
C -2.370 0.311 -0.107
H -4.272 1.468 2.209
H -0.006 0.596 -2.268
H -0.160 2.811 0.194
C 2.806 -2.432 1.998
H 2.782 3.481 -1.177
H 1.653 -0.769 1.256
C 1.777 -1.841 1.282
C 1.852 3.976 -0.905
N -3.188 0.098 0.971
H 3.502 -1.812 2.545
H 1.750 3.980 0.178
C 0.882 -2.651 0.582
C 0.714 3.276 -1.605
H 3.750 -4.271 2.583
C -1.385 2.050 -1.366
C -3.599 1.339 1.379
C 2.947 -3.819 2.019
H -3.447 -0.778 1.385
C -2.330 1.654 -0.281
H -1.644 0.543 -2.906

Harmonic vibrations (cm^-1): 13, 16, 28, 41, 53, 74, 82, 89, 137, 155, 202, 250, 282, 304, 336, 362, 368, 407, 415, 471, 492, 512, 530, 544, 604, 622, 628, 632, 664, 676, 702, 728, 778, 794, 808, 834, 859, 859, 902, 947, 961, 975, 993, 996, 1011, 1012, 1018, 1023, 1042, 1060, 1078, 1086, 1096, 1126, 1148, 1171, 1174, 1208, 1223, 1243, 1251, 1270, 1288, 1329, 1334, 1339, 1345, 1377, 1388, 1400, 1416, 1464, 1477, 1481, 1488, 1492, 1519, 1529, 1541, 1564, 1639, 1644, 1646, 1736, 3057, 3060, 3078, 3088, 3140, 3143, 3147, 3185, 3194, 3202, 3212, 3220, 3261, 3657, 3674
Zero-point energy: 736.4 kJ/mol
Entropy at 298.15 K (vibrations below 60 cm^-1 counted as 60): 576.1 J/(mol K)
Rotational constants (GHz): 0.475, 0.197, 0.160